Calculated enthalpies of isomers (gas phase, 298.15 K):

C9H17NO (±0.9 kJ/mol):

| isomer | enthalpy above the lowest of these (kJ/mol) |
| --- | --- |
| CO[C@]12CCCC[C@@]1(CN)C2 | 0 |
| CO[C@]12CCCC[C@]1(CN)C2 | 139 |

C14H12N8O2 (±4 kJ/mol):

| isomer | enthalpy above the lowest of these (kJ/mol) |
| --- | --- |
| O=CN(C(=O)[C@H](Nc1cc[nH]n1)c1ccccn1)c1cnncn1 | 0 |
| COc1cc(/C(=N\c2ncccn2)C(=O)Nc2ccnnc2)n[nH]1 | 52 |

C9H12N2O (±2 kJ/mol):

| isomer | enthalpy above the lowest of these (kJ/mol) |
| --- | --- |
| NC(=O)CCc1cccc(N)c1 | 0 |
| CCc1cccnc1NC(C)=O | 28 |
| NCCNC(=O)c1ccccc1 | 44 |
| CNC(=O)[C@H](N)c1ccccc1 | 45 |
| NC(=O)CNCc1ccccc1 | 51 |
| C/N=C(/CO)c1ccc(N)cc1 | 127 |
| C=Cc1ncnc(OC)c1CC | 141 |
| CCN(C)c1ccc(C=O)nc1 | 145 |
| c1cnc2c(c1)NCOCCC2 | 145 |
| Nc1ccc(N2CCCO2)cc1 | 264 |
| CC#C[C@](N)(C#N)CCC(C)=O | 270 |
| CN(C)c1ccccc1/C=N/O | 277 |

C4H7N3O3S (±2 kJ/mol):

| isomer | enthalpy above the lowest of these (kJ/mol) |
| --- | --- |
| NS(=O)(=O)Cc1cnc(O)[nH]1 | 0 |
| CS(=O)(=O)NC(=O)NCC#N | 7 |
| N#CCS(=O)(=O)NCC(N)=O | 22 |
| COc1[nH]cnc1S(N)(=O)=O | 98 |
| CS(=O)(=O)c1n[nH]c(CO)n1 | 117 |
| COc1cc(S(N)(=O)=O)n[nH]1 | 143 |
| CCNS(=O)(=O)c1ncno1 | 209 |
| NCc1cnoc1S(N)(=O)=O | 210 |
| NS(=O)(=O)c1cc(NO)c[nH]1 | 223 |
| CS(=O)(=O)c1[nH]ncc1NO | 276 |
| C[C@H](c1nnon1)S(C)(=O)=O | 292 |

C10H17NO3 (±1 kJ/mol):

| isomer | enthalpy above the lowest of these (kJ/mol) |
| --- | --- |
| COC(=O)CN(C)[C@H]1C[C@@H]2CC[C@@H]2O1 | 0 |
| COC(=O)CN(C)[C@H]1C[C@H]2CC[C@H]2O1 | 4 |
| COC(=O)CN(C)[C@H]1C[C@@H]2CC[C@H]2O1 | 102 |
| COC(=O)CN(C)[C@H]1C[C@H]2CC[C@@H]2O1 | 106 |

C9H16NO2P (±1 kJ/mol):

| isomer | enthalpy above the lowest of these (kJ/mol) |
| --- | --- |
| C=C[C@@H](C[C@@H](C=C)P(C)C)[N+](=O)[O-] | 0 |
| C=C[C@H](C[C@@H](C=C)P(C)C)[N+](=O)[O-] | 3 |